Bond lengths and angles, calculated (gas phase, atoms numbered as in the SMILES, hydrogens last)

C[C@H](O)C(=O)OCc1ccccc1:

bond: length (Å)
- C1-C2: 1.521
- C2-O3: 1.406
- C2-C4: 1.514
- C4=O5: 1.209
- C4-O6: 1.332
- O6-C7: 1.451
- C7-C8: 1.499
- C8:C9: 1.395
- C9:C10: 1.390
- C10:C11: 1.391
- C11:C12: 1.391
- C12:C13: 1.390
- C13:C8: 1.394

angle: value (degrees)
- C1-C2-O3: 110.6
- C1-C2-C4: 110.9
- O3-C2-C4: 109.1
- C2-C4-O5: 122.7
- C2-C4-O6: 112.3
- O5-C4-O6: 125.0
- C4-O6-C7: 116.0
- O6-C7-C8: 111.1
- C7-C8-C9: 120.8
- C7-C8-C13: 119.9
- C9-C8-C13: 119.3
- C8-C9-C10: 120.2
- C9-C10-C11: 120.2
- C10-C11-C12: 119.9

O=C(Nc1ccccc1)NC1CCCCCCC1:

bond: length (Å)
- O1=C2: 1.219
- C2-N3: 1.389
- N3-C4: 1.406
- C4:C5: 1.396
- C5:C6: 1.389
- C6:C7: 1.391
- C7:C8: 1.390
- C8:C9: 1.390
- C2-N10: 1.361
- N10-C11: 1.459
- C11-C12: 1.529
- C12-C13: 1.534
- C13-C14: 1.528
- C14-C15: 1.530
- C15-C16: 1.533
- C16-C17: 1.539
- C17-C18: 1.532
- C9:C4: 1.397
- C18-C11: 1.528

angle: value (degrees)
- O1-C2-N3: 120.1
- O1-C2-N10: 123.5
- N3-C2-N10: 116.4
- C2-N3-C4: 128.5
- N3-C4-C5: 119.3
- N3-C4-C9: 121.4
- C5-C4-C9: 119.2
- C4-C5-C6: 120.4
- C5-C6-C7: 120.4
- C6-C7-C8: 119.4
- C7-C8-C9: 120.6
- C8-C9-C4: 120.0
- C2-N10-C11: 120.2
- N10-C11-C12: 111.9

CCC[C@H]1CO1:

bond: length (Å)
- C1-C2: 1.521
- C2-C3: 1.523
- C3-C4: 1.498
- C4-C5: 1.460
- C5-O6: 1.431
- O6-C4: 1.432

angle: value (degrees)
- C1-C2-C3: 112.1
- C2-C3-C4: 112.3
- C3-C4-C5: 122.0
- C3-C4-O6: 115.9
- C5-C4-O6: 59.3
- C4-C5-O6: 59.4
- C5-O6-C4: 61.3

NCc1cc(CC(=O)c2cscn2)cc(B(O)O)c1NN:

bond: length (Å)
- N1-C2: 1.469
- C2-C3: 1.505
- C3:C4: 1.393
- C4:C5: 1.392
- C5-C6: 1.512
- C6-C7: 1.513
- C7=O8: 1.213
- C7-C9: 1.487
- C9:C10: 1.368
- C10:S11: 1.700
- S11:C12: 1.722
- C12:N13: 1.300
- C5:C14: 1.391
- C14:C15: 1.398
- C15-B16: 1.577
- B16-O17: 1.355
- B16-O18: 1.365
- C15:C19: 1.403
- C19-N20: 1.441
- N20-N21: 1.441
- C19:C3: 1.402
- N13:C9: 1.376

angle: value (degrees)
- N1-C2-C3: 109.4
- C2-C3-C4: 118.9
- C2-C3-C19: 122.1
- C4-C3-C19: 118.9
- C3-C4-C5: 121.5
- C4-C5-C6: 121.1
- C4-C5-C14: 118.6
- C6-C5-C14: 120.2
- C5-C6-C7: 109.2
- C6-C7-O8: 122.4
- C6-C7-C9: 117.4
- O8-C7-C9: 120.2
- C7-C9-C10: 123.1
- C7-C9-N13: 121.5

CC(=O)C[C@H](C)CF:

bond: length (Å)
- C1-C2: 1.506
- C2=O3: 1.212
- C2-C4: 1.513
- C4-C5: 1.523
- C5-C6: 1.524
- C5-C7: 1.514
- C7-F8: 1.397

angle: value (degrees)
- C1-C2-O3: 121.8
- C1-C2-C4: 116.1
- O3-C2-C4: 122.1
- C2-C4-C5: 114.6
- C4-C5-C6: 110.8
- C4-C5-C7: 111.0
- C6-C5-C7: 110.9
- C5-C7-F8: 109.8

C#CCC/C(=N/CC(=C)C)OC:

bond: length (Å)
- C1#C2: 1.206
- C2-C3: 1.462
- C3-C4: 1.525
- C4-C5: 1.502
- C5=N6: 1.264
- N6-C7: 1.450
- C7-C8: 1.503
- C8=C9: 1.332
- C8-C10: 1.499
- C5-O11: 1.363
- O11-C12: 1.422

angle: value (degrees)
- C1-C2-C3: 178.5
- C2-C3-C4: 111.0
- C3-C4-C5: 112.1
- C4-C5-N6: 121.2
- C4-C5-O11: 118.3
- N6-C5-O11: 120.4
- C5-N6-C7: 117.5
- N6-C7-C8: 113.0
- C7-C8-C9: 123.1
- C7-C8-C10: 114.1
- C9-C8-C10: 122.8
- C5-O11-C12: 119.6